Calculated proton affinities (gas phase, 298.15 K, ±0.5 kcal/mol):

**C=CC1(SC)CCNC1**

ion formed: atom | proton affinity (kcal/mol)
- C=CC1(SC)CC[NH2+]C1: N | 229.5
- C=CC1([SH+]C)CCNC1: S | 207.8

**C=CC1CC(C(=O)O)N1**

- C=CC1CC(C(=O)O)[NH2+]1: N | 223.1

**C=CC1CC(C(N)=O)N1**

- C=CC1CC(C(N)=O)[NH2+]1: N | 227.8
- C=CC1CC(C(N)=[OH+])N1: O | 218.6

**C=CC1CC(OC)CN1**

- C=CC1CC(OC)C[NH2+]1: N | 231.7

**C=CC1CC1NN**

- C=CC1CC1[NH2+]N: N | 219.3
- C=CC1CC1N[NH3+]: N | 217.0

**C=CC1CC2CCC2S1**

- C=CC1CC2CCC2[SH+]1: S | 207.0

**C=CC1CCC(F)CO1**

- C=CC1CCC(F)C[OH+]1: O | 198.3

**C=CC1CCC(N)CO1**

- C=CC1CCC([NH3+])CO1: N | 222.9
- C=CC1CCC(N)C[OH+]1: O | 200.6